Computed enthalpies of homolysis (isolated molecules, 298.15 K, ±2 kJ/mol)

O=CC(C=CC(=O)O)C(F)F:

bond	radicals formed	enthalpy of homolysis (kJ/mol)
C-C	[CH]=O + O=C(O)C=C[CH]C(F)F	280.9
C-C	O=C[CH]C=CC(=O)O + F[CH]F	305.1
C-H	O=C[C](C=CC(=O)O)C(F)F + [H]	333.9
C-H	O=[C]C(C=CC(=O)O)C(F)F + [H]	384.0
C-C	O=C[CH]C(F)F + [CH]=CC(=O)O	399.4
C-H	O=CC(C=CC(=O)O)[C](F)F + [H]	431.8
C-C	[CH]=CC(C=O)C(F)F + O=[C]O	440.0
C-H	O=CC([C]=CC(=O)O)C(F)F + [H]	460.8
C-O	O=[C]C=CC(C=O)C(F)F + [OH]	462.4
O-H	[O]C(=O)C=CC(C=O)C(F)F + [H]	464.9
C-H	O=CC(C=[C]C(=O)O)C(F)F + [H]	471.0
C-F	O=CC([CH]F)C=CC(=O)O + [F]	506.6

COC(C)(O)CF:

bond	radicals formed	enthalpy of homolysis (kJ/mol)
C-O	[CH3] + CC([O])(O)CF	355.2
C-O	C[O] + C[C](O)CF	369.4
C-C	CO[C](O)CF + [CH3]	369.7
C-C	CO[C](C)O + [CH2]F	372.3
C-H	[CH2]OC(C)(O)CF + [H]	403.0
C-O	CO[C](C)CF + [OH]	412.2
C-H	COC(C)(O)[CH]F + [H]	424.1
C-H	[CH2]C(O)(CF)OC + [H]	431.1
O-H	COC(C)([O])CF + [H]	451.2
C-F	[CH2]C(C)(O)OC + [F]	474.1

CC(C)N(N)C1CNCNCC1B(O)OCCO:

bond	radicals formed	enthalpy of homolysis (kJ/mol)
N-N	CC(C)[N]C1CNCNCC1B(O)OCCO + [NH2]	250.1
C-N	C[CH]C + N[N]C1CNCNCC1B(O)OCCO	252.7
C-N	CC(C)[N]N + OCCOB(O)C1[CH]CNCNC1	265.5
N-H	CC(C)N([NH])C1CNCNCC1B(O)OCCO + [H]	318.8
C-C	[CH3] + C[CH]N(N)C1CNCNCC1B(O)OCCO	347.9
C-C	[CH2]OB(O)C1CNCNCC1N(N)C(C)C + [CH2]O	360.2
C-H	CC(C)N(N)C1CNCNC[C]1B(O)OCCO + [H]	377.3
C-H	CC(C)N(N)C1CN[CH]NCC1B(O)OCCO + [H]	379.5
C-H	CC(C)N(N)C1[CH]NCNCC1B(O)OCCO + [H]	382.9
C-H	CC(C)N(N)[C]1CNCNCC1B(O)OCCO + [H]	383.0
C-H	CC(C)N(N)C1CNCN[CH]C1B(O)OCCO + [H]	388.0
C-H	C[C](C)N(N)C1CNCNCC1B(O)OCCO + [H]	389.9
C-H	CC(C)N(N)C1CNCNCC1B(O)OC[CH]O + [H]	390.2
C-O	CC(C)N(N)C1CNCNCC1B([O])O + [CH2]CO	390.3
N-H	CC(C)N(N)C1C[N]CNCC1B(O)OCCO + [H]	396.1
N-H	CC(C)N(N)C1CNC[N]CC1B(O)OCCO + [H]	396.6
C-O	[CH2]COB(O)C1CNCNCC1N(N)C(C)C + [OH]	403.0
O-H	CC(C)N(N)C1CNCNCC1B([O])OCCO + [H]	411.8
C-H	CC(C)N(N)C1CNCNCC1B(O)O[CH]CO + [H]	416.4
C-H	[CH2]C(C)N(N)C1CNCNCC1B(O)OCCO + [H]	425.2
C-B	CC(C)N(N)C1[CH]CNCNC1 + O[B]OCCO	440.0
O-H	CC(C)N(N)C1CNCNCC1B(O)OCC[O] + [H]	446.5
B-O	CC(C)N(N)C1CNCNCC1[B]O + [O]CCO	578.9
B-O	CC(C)N(N)C1CNCNCC1[B]OCCO + [OH]	612.7

O=[N+]([O-])c1ccc(CP)cc1:

bond	radicals formed	enthalpy of homolysis (kJ/mol)
C-P	[CH2]c1ccc([N+](=O)[O-])cc1 + [PH2]	245.9
C-N	O=[N+][O-] + PCc1cc[c]cc1	311.2
P-H	O=[N+]([O-])c1ccc(C[PH])cc1 + [H]	342.0
C-H	O=[N+]([O-])c1ccc([CH]P)cc1 + [H]	362.3
C-C	O=[N+]([O-])c1cc[c]cc1 + [CH2]P	419.4
C-H	O=[N+]([O-])c1c[c]c(CP)cc1 + [H]	474.6
C-H	O=[N+]([O-])c1[c]cc(CP)cc1 + [H]	483.1

CSC1COC1:

bond	radicals formed	enthalpy of homolysis (kJ/mol)
C-S	[CH3] + [S]C1COC1	308.0
C-S	C[S] + [CH]1COC1	311.8
C-H	[CH2]SC1COC1 + [H]	390.3
C-H	CSC1[CH]OC1 + [H]	393.9
C-H	CS[C]1COC1 + [H]	396.1

SCSCS:

bond	radicals formed	enthalpy of homolysis (kJ/mol)
C-S	[SH] + [CH2]SCS	287.2
C-S	[CH2]S + [S]CS	287.6
S-H	[S]CSCS + [H]	364.4
C-H	S[CH]SCS + [H]	382.7

O=[N+]([O-])c1cc2ccccc2[nH]1:

bond	radicals formed	enthalpy of homolysis (kJ/mol)
C-N	O=[N+][O-] + [c]1cc2ccccc2[nH]1	332.4
N-H	O=[N+]([O-])C1=Cc2ccccc2[N]1 + [H]	397.2
C-H	O=[N+]([O-])c1cc2cc[c]cc2[nH]1 + [H]	473.4
C-H	O=[N+]([O-])c1cc2c[c]ccc2[nH]1 + [H]	474.5
C-H	O=[N+]([O-])c1cc2[c]cccc2[nH]1 + [H]	475.9
C-H	O=[N+]([O-])c1cc2ccc[c]c2[nH]1 + [H]	477.9
C-H	O=[N+]([O-])c1[c]c2ccccc2[nH]1 + [H]	510.1

C#Cc1nsnc1SC:

bond	radicals formed	enthalpy of homolysis (kJ/mol)
C-S	C#Cc1nsnc1[S] + [CH3]	306.7
C-S	C#Cc1[c]nsn1 + C[S]	378.5
C-H	C#Cc1nsnc1S[CH2] + [H]	399.5
C-H	[C]#Cc1nsnc1SC + [H]	551.8
C-C	[C]#C + CSc1[c]nsn1	582.5